Electron affinities of radicals, calculated (isolated molecules, 298.15 K, ±2 kJ/mol)

radical: anion | electron affinity (kJ/mol)
[NH]c1ccc(O)o1: [NH-]c1ccc(O)o1 | 96
CC(C)OC(=O)CC[NH]: CC(C)OC(=O)CC[NH-] | 97
Nc1ccc([O])o1: Nc1ccc([O-])o1 | 122
CCCC([NH])CC=O: CCCC([NH-])CC=O | 133
CC(C)OC(=O)[CH]CN: CC(C)OC(=O)[CH-]CN | 174
CCCC(N)[CH]C=O: CCCC(N)[CH-]C=O | 192
NC(=O)[CH]N=CCC=O: NC(=O)[CH-]N=CCC=O | 195
Cc1cc(CC[O])on1: Cc1cc(CC[O-])on1 | 225
[S]c1nc(C2CC2)cs1: [S-]c1nc(C2CC2)cs1 | 249
C=C[CH]C(=O)Br: C=C[CH-]C(=O)Br | 255
NC(=O)CN=C[CH]C=O: NC(=O)CN=C[CH-]C=O | 275
[NH]C(=O)CN=CCC=O: [NH-]C(=O)CN=CCC=O | 306